## Proton affinities, computed (gas phase, 298.15 K, machine-learned potential, ±0.5 kcal/mol)

### CSCN(C)C(=O)CF

ion formed: atom | proton affinity (kcal/mol)
CSCN(C)C(=[OH+])CF: O | 212.2
C[SH+]CN(C)C(=O)CF: S | 202.1

### c1nc2c(s1)NCN2

c1[nH+]c2c(s1)NCN2: N | 219.2
c1nc2c(s1)NC[NH2+]2: N | 214.3
c1nc2c(s1)[NH2+]CN2: N | 210.6

### NS(=O)(=O)COc1ccc(F)cn1

NS(=O)(=O)COc1ccc(F)c[nH+]1: N | 218.1
NS(=O)(=O)C[OH+]c1ccc(F)cn1: O | 183.5

### C#CCC(C)(CC(N)CCO)C1(SC)CSC1

C#CCC(C)(CC([NH3+])CCO)C1(SC)CSC1: N | 239.7
C#CCC(C)(CC(N)CCO)C1([SH+]C)CSC1: S | 211.1
C#CCC(C)(CC(N)CCO)C1(SC)C[SH+]C1: S | 207.9

### N#CCBr

[NH+]#CCBr: N | 181.1